Calculated conformers of CC(=O)N[C@H](N)CCCl (gas phase, atoms numbered as in the SMILES, hydrogens last, from a machine-learned potential, ±0.1 kcal/mol)

conformer: shape, energy above the lowest (kcal/mol)
1: C1-C2-N4-C5 175°; C2-N4-C5-N6 -69°; N4-C5-N6-H15 66°; N4-C5-C7-C8 84°; C5-C7-C8-Cl9 -65°, 0.00
2: C1-C2-N4-C5 -174°; C2-N4-C5-N6 -68°; N4-C5-N6-H15 60°; N4-C5-C7-C8 -59°; C5-C7-C8-Cl9 85°, 0.40
3: C1-C2-N4-C5 -175°; C2-N4-C5-N6 -158°; N4-C5-N6-H15 177°; N4-C5-C7-C8 172°; C5-C7-C8-Cl9 54°, 2.24
4: C1-C2-N4-C5 169°; C2-N4-C5-N6 62°; N4-C5-N6-H15 -59°; N4-C5-C7-C8 -76°; C5-C7-C8-Cl9 68°; hydrogen bond N6-H···O3 2.26 Å, 2.26
5: C1-C2-N4-C5 -175°; C2-N4-C5-N6 56°; N4-C5-N6-H15 -60°; N4-C5-C7-C8 -54°; C5-C7-C8-Cl9 -175°, 2.29